# Bond lengths and angles, calculated (gas phase, atoms numbered as in the SMILES, hydrogens last)

## NC[C@H]1CCCC[C@@H](F)N1/C=N/O

bond: length (Å)
N1-C2: 1.452
C2-C3: 1.532
C3-C4: 1.544
C4-C5: 1.524
C5-C6: 1.538
C6-C7: 1.526
C7-C8: 1.509
C8-F9: 1.417
C8-N10: 1.412
N10-C11: 1.375
C11=N12: 1.278
N12-O13: 1.420
N10-C3: 1.468
N1-H14: 1.012
N1-H15: 1.012
C2-H16: 1.091
C2-H17: 1.093
C3-H18: 1.089
C4-H19: 1.090
C4-H20: 1.093
C5-H21: 1.090
C5-H22: 1.090
C6-H23: 1.092
C6-H24: 1.091
C7-H25: 1.089
C7-H26: 1.089
C8-H27: 1.091
C11-H28: 1.086
O13-H29: 0.958

angle: value (degrees)
N1-C2-C3: 116.2
C2-C3-C4: 111.6
C2-C3-N10: 112.7
C4-C3-N10: 113.2
C3-C4-C5: 113.3
C4-C5-C6: 112.7
C5-C6-C7: 114.5
C6-C7-C8: 113.8
C7-C8-F9: 107.0
C7-C8-N10: 114.3
F9-C8-N10: 110.7
C8-N10-C11: 116.4
C8-N10-C3: 122.8
C11-N10-C3: 119.1

## NC[C@H]1C[C@H]2NCC[C@@]2(B(O)O)C1

bond: length (Å)
N1-C2: 1.464
C2-C3: 1.514
C3-C4: 1.523
C4-C5: 1.533
C5-N6: 1.464
N6-C7: 1.464
C7-C8: 1.531
C8-C9: 1.540
C9-B10: 1.575
B10-O11: 1.368
B10-O12: 1.366
C9-C13: 1.539
C13-C3: 1.529
C9-C5: 1.592
N1-H14: 1.011
N1-H15: 1.012
C2-H16: 1.098
C2-H17: 1.091
C3-H18: 1.096
C4-H19: 1.094
C4-H20: 1.089
C5-H21: 1.090
N6-H22: 1.013
C7-H23: 1.088
C7-H24: 1.093
C8-H25: 1.091
C8-H26: 1.090
O11-H27: 0.958
O12-H28: 0.960
C13-H29: 1.093
C13-H30: 1.097

angle: value (degrees)
N1-C2-C3: 110.5
C2-C3-C4: 114.6
C2-C3-C13: 114.3
C4-C3-C13: 101.4
C3-C4-C5: 105.3
C4-C5-N6: 112.7
C4-C5-C9: 105.2
N6-C5-C9: 107.8
C5-N6-C7: 105.0
N6-C7-C8: 105.3
C7-C8-C9: 103.4
C8-C9-B10: 113.4
C8-C9-C13: 113.1
C8-C9-C5: 102.8

## NC[C@H]1C[C@@H]2NCC[C@@]2(B(O)O)C1

bond: length (Å)
N1-C2: 1.459
C2-C3: 1.530
C3-C4: 1.567
C4-C5: 1.516
C5-N6: 1.461
N6-C7: 1.496
C7-C8: 1.558
C8-C9: 1.536
C9-B10: 1.598
B10-O11: 1.366
B10-O12: 1.357
C9-C13: 1.524
C13-C3: 1.558
C9-C5: 1.522
N1-H14: 1.011
N1-H15: 1.012
C2-H16: 1.091
C2-H17: 1.092
C3-H18: 1.092
C4-H19: 1.091
C4-H20: 1.091
C5-H21: 1.104
N6-H22: 1.011
C7-H23: 1.091
C7-H24: 1.089
C8-H25: 1.092
C8-H26: 1.089
O11-H27: 0.960
O12-H28: 0.978
C13-H29: 1.088
C13-H30: 1.095

angle: value (degrees)
N1-C2-C3: 117.1
C2-C3-C4: 113.5
C2-C3-C13: 113.5
C4-C3-C13: 106.4
C3-C4-C5: 101.8
C4-C5-N6: 124.5
C4-C5-C9: 103.8
N6-C5-C9: 102.4
C5-N6-C7: 103.2
N6-C7-C8: 106.0
C7-C8-C9: 102.8
C8-C9-B10: 108.8
C8-C9-C13: 123.9
C8-C9-C5: 99.3